# Computed enthalpies of homolysis (gas phase, 298.15 K, from a machine-learned potential, ±1.8 kJ/mol)

## Nc1cocc1Br

bond: radicals formed; enthalpy of homolysis (kJ/mol)
- C-N: [NH2] + Brc1[c]coc1; 458.1
- C-Br: Nc1[c]coc1 + [Br]; 367.2
- N-H: [NH]c1cocc1Br + [H]; 366.8
- C-H: Nc1[c]occ1Br + [H]; 505.2
- C-H: Nc1co[c]c1Br + [H]; 506.4

## C=C(C)CSCN

- C-C: C=[C]CSCN + [CH3]; 420.9
- C-C: C=[C]C + [CH2]SCN; 383.4
- C-S: [CH2]C(=C)C + NC[S]; 257.7
- C-S: C=C(C)C[S] + [CH2]N; 288.0
- C-N: [CH2]SCC(=C)C + [NH2]; 332.7
- C-H: [CH]=C(C)CSCN + [H]; 467.6
- C-H: [CH2]C(=C)CSCN + [H]; 373.9
- C-H: C=C(C)[CH]SCN + [H]; 344.6
- C-H: C=C(C)CS[CH]N + [H]; 373.7
- N-H: C=C(C)CSC[NH] + [H]; 418.2